Computed geometry (isolated molecules, Å, at the energy minimum):

22
C8H13N
C 1.7028 -1.5319 0.5089
H -0.1554 -0.6836 -1.3423
H -4.1650 -0.6212 -3.2236
H 2.3033 0.3729 1.2810
C -2.4653 0.4415 -2.1649
H 0.3281 0.7234 2.7574
C 0.5599 -0.2591 2.3486
H -0.3778 -0.7882 2.1774
H 1.1235 -0.8183 3.0948
C -1.3570 1.0966 -1.4735
H -1.1728 -0.4240 0.0462
H -1.7396 1.8715 -0.8101
H 1.7395 2.2144 0.3512
H 0.7975 -2.1120 0.3301
N 0.9284 1.9319 -0.1989
C 1.3681 -0.1464 1.0547
C -0.5335 0.0927 -0.6729
C -3.3680 -0.1295 -2.7244
H -0.7165 1.6036 -2.1927
C 0.6320 0.7165 0.0487
H 2.2593 -1.4715 -0.4258
H 2.3086 -2.0794 1.2302
SMILES: C#CCCC(=N)C(C)C

28
C10H13N3O2
N -0.1829 -3.4815 0.9791
H 1.2585 -1.1638 0.9234
H -2.0771 -0.0717 -1.3028
C 0.1804 3.5999 1.1066
H 0.2275 4.5090 1.6874
O 0.8773 -3.9553 1.3510
C 0.0593 1.2192 -0.4085
N -0.1255 -2.4751 0.0184
C 1.1428 -1.7465 0.0025
C 1.1543 -0.8253 -1.2099
H -2.1912 -2.2941 -0.1444
H -1.1856 -1.3263 -2.1450
H -1.4339 -1.0746 0.8926
C -1.3290 -1.6450 -0.0357
H 2.0840 -0.2674 -1.2197
C -1.2060 -0.7178 -1.2393
H -1.9835 1.1345 0.2951
H 2.1105 1.6795 -0.9008
C -1.0546 1.6829 0.3024
H 1.1192 -1.4271 -2.1193
H 1.9515 -2.4665 -0.0585
C 1.2939 3.1449 0.4072
H -1.8707 3.1886 1.5770
C 1.2373 1.9796 -0.3413
N 0.0096 0.0740 -1.2266
C -0.9909 2.8608 1.0409
H 2.2162 3.7085 0.4311
O -1.2914 -3.8435 1.3371
SMILES: O=[N+]([O-])N1CCN(c2ccccc2)CC1

13
C5H5F3
C 0.7867 0.5029 0.5097
C -2.3189 -1.2919 -0.3490
H -2.2473 -1.3550 -1.4222
H 0.7093 0.5529 1.5864
F 2.0555 0.9344 -1.4244
H -0.0662 -0.1204 -1.3047
F -1.4350 -0.6050 1.6738
C -1.3501 -0.6864 0.3334
F 3.1174 0.5473 0.4494
C 2.0040 1.1242 -0.0824
C -0.1600 -0.0788 -0.2291
H -3.1699 -1.7198 0.1553
H 2.0745 2.1957 0.1036
SMILES: C=C(F)/C=C/C(F)F